# Computed bond strengths (gas phase, 298.15 K, ±0.02 eV)

## CC(=O)C(CS)C(=O)NCC#N

bond: radicals formed, bond dissociation enthalpy (eV)
C-C: [CH2]NC(=O)C(CS)C(C)=O + [C]#N, 4.763
N-H: CC(=O)C(CS)C(=O)[N]CC#N + hydrogen atom ([H]), 4.695
C-H: [CH2]C(=O)C(CS)C(=O)NCC#N + hydrogen atom ([H]), 4.294
C-N: CC(=O)C([C]=O)CS + N#CC[NH], 4.260
C-H: CC(=O)C([CH]S)C(=O)NCC#N + hydrogen atom ([H]), 4.066
S-H: CC(=O)C(C[S])C(=O)NCC#N + hydrogen atom ([H]), 3.800
C-N: CC(=O)C(CS)C([NH])=O + [CH2]C#N, 3.781
C-H: CC(=O)C(CS)C(=O)N[CH]C#N + hydrogen atom ([H]), 3.767
C-C: methyl radical ([CH3]) + N#CCNC(=O)C([C]=O)CS, 3.741
C-H: CC(=O)[C](CS)C(=O)NCC#N + hydrogen atom ([H]), 3.704
C-C: CC(=O)[CH]CS + N#CCN[C]=O, 3.478
C-C: acetyl radical (C[C]=O) + N#CCNC(=O)[CH]CS, 3.323
C-S: [CH2]C(C(C)=O)C(=O)NCC#N + sulfanyl radical ([SH]), 3.266
C-C: CC(=O)[CH]C(=O)NCC#N + [CH2]S, 3.208

## CC(=O)CC(C(N)=O)C(=O)NCC(C)C

N-H: CC(=O)CC(C([NH])=O)C(=O)NCC(C)C + hydrogen atom ([H]), 4.954
N-H: CC(=O)CC(C(N)=O)C(=O)[N]CC(C)C + hydrogen atom ([H]), 4.856
C-N: CC(=O)CC([C]=O)C(=O)NCC(C)C + amino radical ([NH2]), 4.454
C-H: [CH2]C(C)CNC(=O)C(CC(C)=O)C(N)=O + hydrogen atom ([H]), 4.414
C-N: CC(=O)CC([C]=O)C(N)=O + CC(C)C[NH], 4.375
C-N: CC(=O)CC(C([NH])=O)C(N)=O + [CH2]C(C)C, 4.332
C-H: C[C](C)CNC(=O)C(CC(C)=O)C(N)=O + hydrogen atom ([H]), 4.266
C-H: [CH2]C(=O)CC(C(N)=O)C(=O)NCC(C)C + hydrogen atom ([H]), 4.192
C-H: CC(=O)CC(C(N)=O)C(=O)N[CH]C(C)C + hydrogen atom ([H]), 4.084
C-H: CC(=O)[CH]C(C(N)=O)C(=O)NCC(C)C + hydrogen atom ([H]), 4.030
C-C: C[CH]CNC(=O)C(CC(C)=O)C(N)=O + methyl radical ([CH3]), 3.894
C-H: CC(=O)C[C](C(N)=O)C(=O)NCC(C)C + hydrogen atom ([H]), 3.828
C-C: acetyl radical (C[C]=O) + [CH2]C(C(N)=O)C(=O)NCC(C)C, 3.793
C-C: methyl radical ([CH3]) + CC(C)CNC(=O)C(C[C]=O)C(N)=O, 3.763
C-C: CC(=O)C[CH]C(N)=O + CC(C)CN[C]=O, 3.748
C-C: CC(=O)C[CH]C(=O)NCC(C)C + N[C]=O, 3.721
C-C: [CH2]NC(=O)C(CC(C)=O)C(N)=O + isopropyl radical (C[CH]C), 3.561
C-C: [CH2]C(C)=O + CC(C)CNC(=O)[CH]C(N)=O, 3.450

## CC(=O)CNC(=O)C(CN)N(C)C

N-H: CC(=O)C[N]C(=O)C(CN)N(C)C + hydrogen atom ([H]), 4.836
N-H: CC(=O)CNC(=O)C(C[NH])N(C)C + hydrogen atom ([H]), 4.300
C-N: CC(=O)C[NH] + CN(C)C([C]=O)CN, 4.221
C-H: [CH2]C(=O)CNC(=O)C(CN)N(C)C + hydrogen atom ([H]), 4.138
C-N: [CH2]C(C)=O + CN(C)C(CN)C([NH])=O, 4.079
C-H: [CH2]N(C)C(CN)C(=O)NCC(C)=O + hydrogen atom ([H]), 3.986
C-H: CC(=O)CNC(=O)C([CH]N)N(C)C + hydrogen atom ([H]), 3.967
C-H: CC(=O)CNC(=O)[C](CN)N(C)C + hydrogen atom ([H]), 3.772
C-N: [CH2]C(C(=O)NCC(C)=O)N(C)C + amino radical ([NH2]), 3.707
C-C: methyl radical ([CH3]) + CN(C)C(CN)C(=O)NC[C]=O, 3.707
C-C: CC(=O)CN[C]=O + CN(C)[CH]CN, 3.515
C-H: CC(=O)[CH]NC(=O)C(CN)N(C)C + hydrogen atom ([H]), 3.498
C-N: C[N]C(CN)C(=O)NCC(C)=O + methyl radical ([CH3]), 3.302
C-C: acetyl radical (C[C]=O) + [CH2]NC(=O)C(CN)N(C)C, 3.300
C-N: CC(=O)CNC(=O)[CH]CN + C[N]C, 3.231
C-C: CC(=O)CNC(=O)[CH]N(C)C + [CH2]N, 3.048

## CC(=O)NC(CC(C)C)C(=O)NCN

N-H: CC(=O)NC(CC(C)C)C(=O)[N]CN + hydrogen atom ([H]), 4.741
N-H: CC(=O)[N]C(CC(C)C)C(=O)NCN + hydrogen atom ([H]), 4.622
N-H: CC(=O)NC(CC(C)C)C(=O)NC[NH] + hydrogen atom ([H]), 4.372
C-H: [CH2]C(C)CC(NC(C)=O)C(=O)NCN + hydrogen atom ([H]), 4.346
C-H: CC(=O)NC([CH]C(C)C)C(=O)NCN + hydrogen atom ([H]), 4.271
C-H: [CH2]C(=O)NC(CC(C)C)C(=O)NCN + hydrogen atom ([H]), 4.267
C-N: CC(=O)NC([C]=O)CC(C)C + [NH]CN, 4.247
C-N: acetyl radical (C[C]=O) + CC(C)CC([NH])C(=O)NCN, 4.131
C-H: C[C](C)CC(NC(C)=O)C(=O)NCN + hydrogen atom ([H]), 4.093
C-N: CC(=O)NC(CC(C)C)C([NH])=O + [CH2]N, 3.998
C-N: CC([NH])=O + CC(C)C[CH]C(=O)NCN, 3.948
C-H: CC(=O)NC(CC(C)C)C(=O)N[CH]N + hydrogen atom ([H]), 3.867
C-C: methyl radical ([CH3]) + CC(C)CC(N[C]=O)C(=O)NCN, 3.857
C-H: CC(=O)N[C](CC(C)C)C(=O)NCN + hydrogen atom ([H]), 3.845
C-C: [CH2]C(NC(C)=O)C(=O)NCN + isopropyl radical (C[CH]C), 3.758
C-C: C[CH]CC(NC(C)=O)C(=O)NCN + methyl radical ([CH3]), 3.752
C-C: CC(=O)N[CH]CC(C)C + NCN[C]=O, 3.546
C-N: [CH2]NC(=O)C(CC(C)C)NC(C)=O + amino radical ([NH2]), 3.490
C-C: CC(=O)N[CH]C(=O)NCN + [CH2]C(C)C, 3.258